## Isomers (calculated, isolated molecules, 298.15 K, ±1 kJ/mol)

### C5H9FO

isomer,relative enthalpy (kJ/mol)
CO/C=C\CCF,5
CO/C=C/CCF,0

### C13H16O2

isomer,relative enthalpy (kJ/mol)
C=C(CC)CO/C=C/Oc1ccccc1,3
C=C(CC)CO/C=C\Oc1ccccc1,0

### C13H13NO3

isomer,relative enthalpy (kJ/mol)
C=C/C=C(\C(N)=O)C(=O)c1ccc(OC)cc1,0
C=C/C=C(/C(N)=O)C(=O)c1ccc(OC)cc1,0